## Bonds broken and formed (computed, gas phase, 298.15 K, bond dissociation enthalpies in kcal/mol, from a machine-learned potential, ±0.6 kcal/mol)

O=CCC(CCl)CC(F)F + ClCl → Cl + O=CC(Cl)C(CCl)CC(F)F; broken H-C in O=CCC(CCl)CC(F)F 92.3, Cl-Cl in ClCl 57.8; formed H-Cl in Cl 103.0, C-Cl in O=CC(Cl)C(CCl)CC(F)F 73.4; ΔH 150.1 - 176.4 = -26.3 kcal/mol

O=CCC(CCl)COc1ccccc1 + Br → O=CBr + CC(CCl)COc1ccccc1; broken C-C in O=CCC(CCl)COc1ccccc1 84.3, Br-H in Br 87.2; formed C-Br in O=CBr 67.7, C-H in CC(CCl)COc1ccccc1 102.2; ΔH 171.5 - 169.9 = 1.6 kcal/mol

O=CCC(CF)CC(F)(F)F + F → FCC(F)(F)F + O=CCCCF; broken C-C in O=CCC(CF)CC(F)(F)F 91.4, F-H in F 136.3; formed C-F in FCC(F)(F)F 110.3, C-H in O=CCCCF 100.6; ΔH 227.7 - 210.9 = 16.8 kcal/mol

O=CCC(CO)Cc1ccc(F)cc1 + O → O=C(O)CC(CO)Cc1ccc(F)cc1 + [H][H]; broken C-H in O=CCC(CO)Cc1ccc(F)cc1 89.3, O-H in O 118.6; formed C-O in O=C(O)CC(CO)Cc1ccc(F)cc1 109.5, H-H in [H][H] 104.1; ΔH 207.9 - 213.6 = -5.7 kcal/mol

O=CCC(COC(F)(F)F)c1ccc(F)cc1 + C → CC(COC(F)(F)F)c1ccc(F)cc1 + CC=O; broken C-C in O=CCC(COC(F)(F)F)c1ccc(F)cc1 72.1, C-H in C 104.7; formed C-C in CC(COC(F)(F)F)c1ccc(F)cc1 79.3, C-H in CC=O 95.3; ΔH 176.8 - 174.6 = 2.2 kcal/mol

O=CCC(Cc1ccccc1)Cc1ccco1 + ClCl → ClCc1ccccc1 + O=CCC(Cl)Cc1ccco1; broken C-C in O=CCC(Cc1ccccc1)Cc1ccco1 77.5, Cl-Cl in ClCl 57.8; formed C-Cl in ClCc1ccccc1 71.6, C-Cl in O=CCC(Cl)Cc1ccco1 84.3; ΔH 135.3 - 155.9 = -20.6 kcal/mol

O=CCC(Cl)CC(F)F + [H][H] → CC=O + FC(F)CCCl; broken C-C in O=CCC(Cl)CC(F)F 80.6, H-H in [H][H] 104.1; formed C-H in CC=O 95.3, C-H in FC(F)CCCl 98.0; ΔH 184.7 - 193.3 = -8.6 kcal/mol